One bond to hydrogen stretched or pressed, calculated positions (Å) and forces (kcal/mol/Å, ±0.2). Atoms in the order of the SMILES, hydrogens last

| molecule | bond | relaxed length (Å) | length (Å) | force on H, away from its neighbour (kcal/mol/Å) | energy above the relaxed shape (kcal/mol) |
| --- | --- | --- | --- | --- | --- |
| C[C@@H]1C[C@H]1/C=C\Cc1ccccc1 | C11–H27 | 1.080 | 0.994 | 89.5 | 3.6 |

**C[C@@H]1C[C@H]1/C=C\Cc1ccccc1**

atom x y z Fx Fy Fz
C1 0.735 0.384 -3.429 -0.4 0.4 0.3
C2 1.787 0.100 -2.393 -0.1 0.4 0.2
C3 2.446 -1.241 -2.347 0.2 -0.5 0.1
C4 1.469 -0.848 -1.260 -0.2 -0.3 -0.6
C5 1.982 -0.546 0.086 0.5 0.2 0.4
C6 1.341 -0.720 1.246 0.3 0.3 0.2
C7 -0.047 -1.266 1.413 -0.2 -0.1 0.1
C8 -1.070 -0.183 1.676 -0.2 -0.3 0.5
C9 -1.190 0.898 0.802 0.1 1.0 -1.1
C10 -2.144 1.884 1.020 0.9 -1.5 0.7
C11 -2.990 1.809 2.123 59.2 -61.2 -14.3
C12 -2.874 0.740 3.002 1.5 -1.3 -0.3
C13 -1.919 -0.249 2.777 -0.5 -0.5 0.8
H14 1.183 0.710 -4.368 0.1 0.0 -0.2
H15 0.151 -0.514 -3.632 0.0 -0.2 -0.1
H16 0.048 1.161 -3.093 0.2 -0.2 -0.2
H17 2.411 0.942 -2.120 0.0 -0.1 0.0
H18 2.122 -1.983 -3.062 0.1 0.1 0.1
H19 3.489 -1.295 -2.070 0.0 0.0 -0.1
H20 0.494 -1.312 -1.318 0.1 0.1 0.1
H21 2.979 -0.116 0.115 -0.3 -0.2 -0.1
H22 1.840 -0.408 2.157 -0.2 -0.2 -0.3
H23 -0.342 -1.825 0.524 0.1 -0.2 -0.1
H24 -0.064 -1.973 2.244 0.0 0.0 0.1
H25 -0.523 0.969 -0.049 0.0 -0.1 0.1
H26 -2.225 2.715 0.332 0.0 -0.1 0.1
H27 -3.671 2.516 2.281 -61.3 63.7 14.2
H28 -3.523 0.674 3.865 0.1 0.1 -0.3
H29 -1.834 -1.081 3.465 0.1 0.3 -0.4